## Computed deprotonation enthalpies (isolated molecules, 298.15 K, machine-learned potential, ±1.9 kJ/mol)

### CC=C=CS

ion formed	atom	deprotonation enthalpy (kJ/mol)
CC=C=C[S-]	S	1440

### COP(OC)OCS(C)=O

ion formed	atom	deprotonation enthalpy (kJ/mol)
[CH2-]S(=O)COP(OC)OC	C	1557
COP(OC)O[CH-]S(C)=O	C	1561